Vibrations (calculated, isolated molecules, harmonic):

N#CC(=O)[C@@H]1CN[C@@H]2CCC[C@]2(C(F)F)C1, C11H14F2N2O

Harmonic vibrations (cm^-1): 31, 49, 70, 74, 106, 156, 170, 187, 241, 252, 265, 295, 313, 341, 412, 426, 472, 474, 502, 551, 586, 603, 635, 663, 711, 760, 787, 812, 871, 875, 906, 923, 939, 980, 998, 1029, 1048, 1072, 1077, 1106, 1124, 1131, 1145, 1164, 1183, 1193, 1221, 1244, 1260, 1275, 1306, 1316, 1321, 1327, 1338, 1345, 1370, 1378, 1395, 1402, 1432, 1437, 1490, 1492, 1499, 1507, 1519, 1524, 1760, 2265, 2992, 3027, 3040, 3050, 3058, 3062, 3072, 3095, 3102, 3103, 3108, 3113, 3129, 3552
Zero-point energy: 153.9 kcal/mol
Entropy at 298.15 K (vibrations below 60 cm^-1 counted as 60): 504.5 J/(mol K)
Rotational constants (GHz): 0.764, 0.404, 0.331

N#CC(=O)[C@@H]1CN[C@H]2CCC[C@@]2(C(F)F)C1, C11H14F2N2O

Harmonic vibrations (cm^-1): 33, 55, 75, 84, 89, 128, 170, 206, 231, 241, 283, 291, 302, 326, 385, 406, 463, 479, 503, 558, 579, 623, 671, 705, 725, 777, 784, 826, 866, 893, 903, 908, 928, 971, 988, 1036, 1048, 1068, 1086, 1109, 1120, 1145, 1149, 1161, 1177, 1190, 1240, 1249, 1260, 1275, 1296, 1310, 1323, 1326, 1334, 1347, 1365, 1374, 1393, 1405, 1422, 1434, 1480, 1494, 1495, 1503, 1510, 1523, 1762, 2264, 2970, 2994, 3031, 3042, 3056, 3070, 3080, 3094, 3099, 3101, 3105, 3116, 3133, 3532
Zero-point energy: 153.7 kcal/mol
Entropy at 298.15 K (vibrations below 60 cm^-1 counted as 60): 506.2 J/(mol K)
Rotational constants (GHz): 0.782, 0.389, 0.327

N#CC(=O)[C@@H]1CN[C@H]2CCC[C@]2(C(F)F)C1, C11H14F2N2O

Harmonic vibrations (cm^-1): 33, 48, 73, 100, 139, 148, 186, 212, 242, 259, 277, 303, 318, 342, 379, 416, 474, 496, 498, 550, 605, 621, 625, 650, 721, 769, 804, 821, 866, 886, 898, 911, 916, 979, 1013, 1045, 1054, 1084, 1095, 1108, 1131, 1133, 1158, 1168, 1173, 1183, 1223, 1236, 1254, 1289, 1293, 1305, 1319, 1328, 1336, 1346, 1356, 1377, 1405, 1410, 1423, 1443, 1478, 1491, 1497, 1505, 1509, 1525, 1760, 2265, 2895, 2975, 3028, 3040, 3059, 3068, 3078, 3104, 3111, 3112, 3119, 3132, 3136, 3533
Zero-point energy: 153.9 kcal/mol
Entropy at 298.15 K (vibrations below 60 cm^-1 counted as 60): 497.2 J/(mol K)
Rotational constants (GHz): 0.915, 0.380, 0.318

N#CC(=O)c1cccc(F)c1, C8H4FNO

Harmonic vibrations (cm^-1): 46, 120, 141, 214, 241, 274, 395, 406, 438, 486, 532, 540, 640, 683, 708, 749, 816, 874, 920, 934, 1001, 1018, 1044, 1105, 1178, 1207, 1301, 1304, 1351, 1485, 1522, 1640, 1655, 1734, 2269, 3197, 3210, 3222, 3223
Zero-point energy: 62.7 kcal/mol
Entropy at 298.15 K (vibrations below 60 cm^-1 counted as 60): 392.5 J/(mol K)
Rotational constants (GHz): 2.465, 0.712, 0.553